Enthalpies of homolysis (calculated, isolated molecules, 298.15 K, machine-learned potential, ±0.6 kcal/mol):

Cc1ccc(C(=O)CCC=O)cc1:

bond: radicals formed | enthalpy of homolysis (kcal/mol)
C-C: [CH2]C(=O)c1ccc(C)cc1 + [CH2]C=O | 78.8
C-C: [CH2]CC(=O)c1ccc(C)cc1 + formyl radical, [CH]=O | 84.9
C-C: Cc1ccc([C]=O)cc1 + [CH2]CC=O | 85.1
C-H: [CH2]c1ccc(C(=O)CCC=O)cc1 + hydrogen atom, [H] | 88.9
C-H: Cc1ccc(C(=O)CC[C]=O)cc1 + hydrogen atom, [H] | 90.0
C-H: Cc1ccc(C(=O)C[CH]C=O)cc1 + hydrogen atom, [H] | 91.6
C-H: Cc1ccc(C(=O)[CH]CC=O)cc1 + hydrogen atom, [H] | 93.1
C-C: Cc1cc[c]cc1 + O=[C]CCC=O | 99.9
C-C: methyl radical, [CH3] + O=CCCC(=O)c1cc[c]cc1 | 103.8
C-H: Cc1c[c]c(C(=O)CCC=O)cc1 + hydrogen atom, [H] | 112.1
C-H: Cc1[c]cc(C(=O)CCC=O)cc1 + hydrogen atom, [H] | 112.6

O=[N+]([O-])COc1cccc(Cc2ccccc2)c1:

C-N: O=[N+][O-] + [CH2]Oc1cccc(Cc2ccccc2)c1 | 58.3
C-O: [CH2][N+](=O)[O-] + [O]c1cccc(Cc2ccccc2)c1 | 65.9
C-H: O=[N+]([O-])COc1cccc([CH]c2ccccc2)c1 + hydrogen atom, [H] | 84.2
C-C: [CH2]c1cccc(OC[N+](=O)[O-])c1 + phenyl radical, [c]1ccccc1 | 91.3
C-C: O=[N+]([O-])COc1c[c]ccc1 + benzyl radical, [CH2]c1ccccc1 | 91.9
C-H: O=[N+]([O-])[CH]Oc1cccc(Cc2ccccc2)c1 + hydrogen atom, [H] | 94.9
C-O: [O]C[N+](=O)[O-] + [c]1cccc(Cc2ccccc2)c1 | 102.1
C-H: O=[N+]([O-])COc1[c]c(Cc2ccccc2)ccc1 + hydrogen atom, [H] | 111.8
C-H: O=[N+]([O-])COc1cccc(Cc2c[c]ccc2)c1 + hydrogen atom, [H] | 112.8
C-H: O=[N+]([O-])COc1cccc(Cc2[c]cccc2)c1 + hydrogen atom, [H] | 112.8
C-H: O=[N+]([O-])COc1c[c]cc(Cc2ccccc2)c1 + hydrogen atom, [H] | 112.9
C-H: O=[N+]([O-])COc1cccc(Cc2cc[c]cc2)c1 + hydrogen atom, [H] | 113.0
C-H: O=[N+]([O-])COc1[c]ccc(Cc2ccccc2)c1 + hydrogen atom, [H] | 113.6
C-H: O=[N+]([O-])COc1cc[c]c(Cc2ccccc2)c1 + hydrogen atom, [H] | 113.8

c1cnnc(NCCOc2cnns2)c1:

C-O: [CH2]CNc1cccnn1 + [O]c1cnns1 | 64.2
C-N: [NH]c1cccnn1 + [CH2]COc1cnns1 | 81.5
C-C: [CH2]Nc1cccnn1 + [CH2]Oc1cnns1 | 82.8
C-H: [CH](COc1cnns1)Nc1cccnn1 + hydrogen atom, [H] | 93.0
N-H: c1cnnc([N]CCOc2cnns2)c1 + hydrogen atom, [H] | 95.5
C-H: [CH](CNc1cccnn1)Oc1cnns1 + hydrogen atom, [H] | 99.1
C-O: [O]CCNc1cccnn1 + [c]1cnns1 | 103.1
C-N: [c]1cccnn1 + [NH]CCOc1cnns1 | 105.4
C-H: [c]1ccc(NCCOc2cnns2)nn1 + hydrogen atom, [H] | 109.7
C-H: [c]1ccnnc1NCCOc1cnns1 + hydrogen atom, [H] | 111.3
C-H: [c]1cnnc(NCCOc2cnns2)c1 + hydrogen atom, [H] | 111.9
C-H: [c]1nnsc1OCCNc1cccnn1 + hydrogen atom, [H] | 116.6

NCCCN=O:

C-N: [CH2]CCN + [N]=O | 40.3
C-C: [CH2]CN + [CH2]N=O | 60.5
C-H: NCC[CH]N=O + hydrogen atom, [H] | 69.6
C-C: [CH2]N + [CH2]CN=O | 81.1
C-N: amino radical, [NH2] + [CH2]CCN=O | 85.8
C-H: N[CH]CCN=O + hydrogen atom, [H] | 91.8
C-H: NC[CH]CN=O + hydrogen atom, [H] | 98.1
N-H: [NH]CCCN=O + hydrogen atom, [H] | 99.5

CNC1CC(OC)(OC(=O)c2nnon2)CS1:

C-N: C[NH] + COC1(OC(=O)c2nnon2)C[CH]SC1 | 79.1
C-O: CNC1CC([O])(OC(=O)c2nnon2)CS1 + methyl radical, [CH3] | 81.5
C-N: methyl radical, [CH3] + COC1(OC(=O)c2nnon2)CSC([NH])C1 | 83.3
C-O: CNC1C[C](OC(=O)c2nnon2)CS1 + methoxy radical, C[O] | 90.1
C-H: CNC1CC(OC)(OC(=O)c2nnon2)[CH]S1 + hydrogen atom, [H] | 90.3
C-H: CN[C]1CC(OC)(OC(=O)c2nnon2)CS1 + hydrogen atom, [H] | 92.6
C-O: CNC1C[C](OC)CS1 + [O]C(=O)c1nnon1 | 93.8
C-H: [CH2]NC1CC(OC)(OC(=O)c2nnon2)CS1 + hydrogen atom, [H] | 94.4
N-H: C[N]C1CC(OC)(OC(=O)c2nnon2)CS1 + hydrogen atom, [H] | 95.3
C-O: CNC1CC([O])(OC)CS1 + O=[C]c1nnon1 | 96.4
C-H: [CH2]OC1(OC(=O)c2nnon2)CSC(NC)C1 + hydrogen atom, [H] | 98.0
C-H: CNC1[CH]C(OC)(OC(=O)c2nnon2)CS1 + hydrogen atom, [H] | 101.4
C-C: CNC1CC(OC)(O[C]=O)CS1 + [c]1nnon1 | 109.2

CC(C)(C)CC(O)[Si](C)(C)C:

C-C: [CH2]C(C)(C)C + C[Si](C)(C)[CH]O | 79.4
C-Si: CC(C)(C)C[CH]O + C[Si](C)C | 80.7
C-C: tert-butyl radical, C[C](C)C + [CH2]C(O)[Si](C)(C)C | 82.3
C-C: methyl radical, [CH3] + C[C](C)CC(O)[Si](C)(C)C | 85.2
C-H: CC(C)(C)C[C](O)[Si](C)(C)C + hydrogen atom, [H] | 86.6
C-O: CC(C)(C)C[CH][Si](C)(C)C + hydroxyl radical, [OH] | 86.9
O-H: CC(C)(C)CC([O])[Si](C)(C)C + hydrogen atom, [H] | 92.7
C-Si: C[Si](C)C(O)CC(C)(C)C + methyl radical, [CH3] | 93.1
C-H: CC(C)(C)[CH]C(O)[Si](C)(C)C + hydrogen atom, [H] | 96.3
C-H: [CH2][Si](C)(C)C(O)CC(C)(C)C + hydrogen atom, [H] | 101.0
C-H: [CH2]C(C)(C)CC(O)[Si](C)(C)C + hydrogen atom, [H] | 102.0